Conformers (computed, isolated molecules, atoms numbered as in the SMILES, hydrogens last, machine-learned potential, ±0.1 kcal/mol)

**CS(=O)(=O)COCS(C)(=O)=O**

conformer	shape	ΔE (kcal/mol)
1	C1-S2-C5-O6 61°; S2-C5-O6-C7 86°; C5-O6-C7-S8 86°; O6-C7-S8-C9 61°	0.00
2	C1-S2-C5-O6 59°; S2-C5-O6-C7 147°; C5-O6-C7-S8 -75°; O6-C7-S8-C9 -50°	1.50
3	C1-S2-C5-O6 -67°; S2-C5-O6-C7 -89°; C5-O6-C7-S8 159°; O6-C7-S8-C9 -64°	2.24
4	C1-S2-C5-O6 172°; S2-C5-O6-C7 -87°; C5-O6-C7-S8 -85°; O6-C7-S8-C9 -61°	2.33

**CC(=O)Nc1ccc(N)nn1**

conformer	shape	ΔE (kcal/mol)
1	C1-C2-N4-C5 177°; C2-N4-C5-C6 1°; C7-C8-N9-H18 -167°	0.00
2	C1-C2-N4-C5 -1°; C2-N4-C5-C6 -178°; C7-C8-N9-H18 35°	4.86
3	C1-C2-N4-C5 0°; C2-N4-C5-C6 2°; C7-C8-N9-H18 35°	6.05

**CC/C=C/c1cccc(C#N)c1**

conformer	shape	ΔE (kcal/mol)
1	C1-C2-C3-C4 119°; C3-C4-C5-C6 -167°	0.00
2	C1-C2-C3-C4 120°; C3-C4-C5-C6 165°	0.00
3	C1-C2-C3-C4 -119°; C3-C4-C5-C6 -11°	0.04
4	C1-C2-C3-C4 120°; C3-C4-C5-C6 -14°	0.04

**OB(O)O[C@@H]1C[C@@](F)(S)CS[C@H]1/N=C(\CCl)c1nnon1**

conformer	shape	ΔE (kcal/mol)
1	H22-O1-B2-O3 -5°; O1-B2-O3-H23 161°; O1-B2-O4-C5 160°; B2-O4-C5-C6 -144°; C6-C7-S9-H27 -59°; O4 on C5 equatorial; F8 on C7 equatorial; S9 on C7 axial; N13 on C12 equatorial; hydrogen bond O3-H···N13 2.07 Å	0.00
2	H22-O1-B2-O3 -1°; O1-B2-O3-H23 -179°; O1-B2-O4-C5 0°; B2-O4-C5-C6 -157°; C6-C7-S9-H27 179°; O4 on C5 axial; F8 on C7 axial; S9 on C7 equatorial; N13 on C12 axial	1.39
3	H22-O1-B2-O3 -179°; O1-B2-O3-H23 3°; O1-B2-O4-C5 -172°; B2-O4-C5-C6 -128°; C6-C7-S9-H27 84°; O4 on C5 equatorial; F8 on C7 equatorial; S9 on C7 axial; N13 on C12 equatorial	1.65
4	H22-O1-B2-O3 -179°; O1-B2-O3-H23 0°; O1-B2-O4-C5 3°; B2-O4-C5-C6 -88°; C6-C7-S9-H27 91°; O4 on C5 equatorial; F8 on C7 equatorial; S9 on C7 axial; N13 on C12 equatorial	3.82
5	H22-O1-B2-O3 -1°; O1-B2-O3-H23 176°; O1-B2-O4-C5 176°; B2-O4-C5-C6 -153°; C6-C7-S9-H27 180°; O4 on C5 axial; F8 on C7 axial; S9 on C7 equatorial; N13 on C12 axial	5.16